## Molecules in contact, computed (gas phase, best geometry found, against the relaxed molecules far apart, ±0.1 kcal/mol)

pair: energy gained on contact (kcal/mol) | closest contact
N[C@@H]1CCC1=O with methane, C: 1.9 | H···H 2.54 Å
NCCCl with ethane, CC: 2.1 | H···H 2.45 Å
CN(C)/C=N/O with fluoromethane, CF: 3.9 | O···H 2.46 Å
COC1=CCC1 with dimethyl sulfide, CSC: 4.1 | O···H 2.53 Å
fluoroform, FC(F)F with benzonitrile, N#Cc1ccccc1: 4.4 | H···N 2.37 Å
CC(=O)C1=CC1 with thiophene, c1ccsc1: 4.7 | H···H 3.00 Å
C=CNC(=O)O with bromomethane, CBr: 4.7 | O···H 2.28 Å
C[C@@H](Br)CCBr with benzonitrile, N#Cc1ccccc1: 4.8 | H···N 2.55 Å
trimethylamine, CN(C)C with hydrogen sulfide, S: 4.9 | N···H 2.05 Å
CO[SiH2][N+](=O)[O-] with fluorobenzene, Fc1ccccc1: 4.9 | O···H 2.81 Å
CP(C)CCO with dimethylamine, CNC: 5.5 | O···H 2.30 Å
O=C[C@@H](O)S with pyridine, c1ccncc1: 9.8 | H···N 1.81 Å